Computed isomers (isolated molecules, 298.15 K, from a machine-learned potential, ±0.2 kcal/mol)

C6H12OSSi:

| isomer | ΔH relative to the lowest isomer listed (kcal/mol) |
| --- | --- |
| C=C[C@H]([SiH3])S/C=C/OC | 0.0 |
| C=C[C@H]([SiH3])S/C=C\OC | 1.7 |

C5H8O4S:

| isomer | ΔH relative to the lowest isomer listed (kcal/mol) |
| --- | --- |
| C[S@](=O)[C@@H](C=O)CC(=O)O | 0.0 |
| C[S@](=O)[C@H](C=O)CC(=O)O | 0.3 |